## Electron affinities of radicals, computed (gas phase, 298.15 K, ±0.02 eV)

radical: anion, electron affinity (eV)
CSCc1c(Oc2nnnn2B([O])O)ccc2conc12: CSCc1c(Oc2nnnn2B([O-])O)ccc2conc12, 4.515
[O]C(=O)C1CCC(=O)C([N+](=O)[O-])C1: O=C([O-])C1CCC(=O)C([N+](=O)[O-])C1, 4.282
O=C(O)[C]1CCC(=O)C([N+](=O)[O-])C1: O=C(O)[C-]1CCC(=O)C([N+](=O)[O-])C1, 2.505
O=C(O)C1C[CH]C(=O)C([N+](=O)[O-])C1: O=C(O)C1C[CH-]C(=O)C([N+](=O)[O-])C1, 2.508